Reaction enthalpies from bond strengths (computed, isolated molecules, 298.15 K, bond dissociation enthalpies in kJ/mol, ±2 kJ/mol)

COC(=O)C1C=CC=CC1=O + methane (C) -> ethane (CC) + O=C(O)C1C=CC=CC1=O: ΔH -43 kJ/mol
  broken: C-O in COC(=O)C1C=CC=CC1=O 371, C-H in methane (C) 438
  formed: C-C in ethane (CC) 377, O-H in O=C(O)C1C=CC=CC1=O 475

CS(=O)(=O)CC(=O)Cc1ccc(N)cc1 + ammonia (N) -> CS(=O)(=O)CC(N)=O + Cc1ccc(N)cc1: ΔH -37 kJ/mol
  broken: C-C in CS(=O)(=O)CC(=O)Cc1ccc(N)cc1 316, N-H in ammonia (N) 449
  formed: C-N in CS(=O)(=O)CC(N)=O 433, C-H in Cc1ccc(N)cc1 369

CCC(Cl)C(=O)O + hydrogen ([H][H]) -> CCC(Cl)C=O + water (O): ΔH 14 kJ/mol
  broken: C-O in CCC(Cl)C(=O)O 451, H-H in hydrogen ([H][H]) 435
  formed: C-H in CCC(Cl)C=O 376, O-H in water (O) 496